# Computed bonds broken and formed (gas phase, 298.15 K, bond dissociation enthalpies in kJ/mol, from a machine-learned potential, ±1.9 kJ/mol)

CSNC(N)=O + O → CO + NC(=O)NS: ΔH 70 kJ/mol
  broken: C-S in CSNC(N)=O 260, O-H in O 496
  formed: C-O in CO 384, S-H in NC(=O)NS 302

C#CC=CCC + CCl → CC + C#CC=CCCl: ΔH -1 kJ/mol
  broken: C-C in C#CC=CCC 299, C-Cl in CCl 350
  formed: C-C in CC 377, C-Cl in C#CC=CCCl 273